## Enthalpies of isomers (calculated, gas phase, 298.15 K, ±0.3 kcal/mol)

### C16H17BrN6

isomer                                       relative enthalpy (kcal/mol)
C/C(=N\c1nc(Br)n(C(C)(C)C)n1)c1cccc2ncncc12  1.4
C/C(=N/c1nc(Br)n(C(C)(C)C)n1)c1cccc2ncncc12  0.0

### C6H11F2NO

isomer               relative enthalpy (kcal/mol)
CC(C)/C(CC(F)F)=N/O  0.0
CC(C)/C(CC(F)F)=N\O  1.7

### C12H17N3O3

isomer                              relative enthalpy (kcal/mol)
CCO/C=C/c1nc(C(=O)O)nc(C(C)(C)C)n1  0.0
CCO/C=C\c1nc(C(=O)O)nc(C(C)(C)C)n1  3.6

### C11H13N5O3

isomer                                          relative enthalpy (kcal/mol)
O=C(Nc1cnnnc1[N+](=O)[O-])[C@@]12CCC[C@H]1CC2   25.2
O=C(Nc1cnnnc1[N+](=O)[O-])[C@@]12CCC[C@@H]1CC2  0.0

### C4H5ClO2S

isomer             relative enthalpy (kcal/mol)
O=C(/C=C(/O)S)CCl  6.6
O=C(/C=C(\O)S)CCl  0.0

### C10H15FN6O2

isomer                                            relative enthalpy (kcal/mol)
C[C@@H]1CCN[C@H](NC(=O)n2cnc(F)n2)[C@@H]1/C=N/O   0.2
C[C@@H]1CCN[C@@H](NC(=O)n2cnc(F)n2)[C@H]1/C=N/O   0.0
C[C@@H]1CCN[C@@H](NC(=O)n2cnc(F)n2)[C@@H]1/C=N/O  2.6
C[C@@H]1CCN[C@@H](NC(=O)n2cnc(F)n2)[C@@H]1/C=N\O  0.7